Effects of one substituent, computed (gas phase, 298.15 K, from a machine-learned potential, ±2 kJ/mol)

**Bond dissociation enthalpy**

substituent	molecule	product	bond dissociation enthalpy (kJ/mol)
vinyl	C=CCCC(C)S(C)(=O)=O	[CH2]C=C + [CH2]C(C)S(C)(=O)=O	310
ethynyl	C#CCCC(C)S(C)(=O)=O	C#C[CH2] + [CH2]C(C)S(C)(=O)=O	325
mercapto	CC(CCS)S(C)(=O)=O	[CH2]C(C)S(C)(=O)=O + [CH2]S	345
acetamido	CC(=O)NCCC(C)S(C)(=O)=O	[CH2]NC(C)=O + [CH2]C(C)S(C)(=O)=O	354
carboxy	CC(CCC(=O)O)S(C)(=O)=O	[CH2]C(C)S(C)(=O)=O + [CH2]C(=O)O	359
methoxy	COCCC(C)S(C)(=O)=O	[CH2]OC + [CH2]C(C)S(C)(=O)=O	360
methoxycarbonyl	COC(=O)CCC(C)S(C)(=O)=O	[CH2]C(=O)OC + [CH2]C(C)S(C)(=O)=O	362
hydroxy	CC(CCO)S(C)(=O)=O	[CH2]C(C)S(C)(=O)=O + [CH2]O	366
methyl	CCCC(C)S(C)(=O)=O	[CH2]C + [CH2]C(C)S(C)(=O)=O	366
ethyl	CCCCC(C)S(C)(=O)=O	[CH2]CC + [CH2]C(C)S(C)(=O)=O	368
benzyl	CC(CCCc1ccccc1)S(C)(=O)=O	[CH2]C(C)S(C)(=O)=O + [CH2]Cc1ccccc1	373
trifluoromethyl	CC(CCC(F)(F)F)S(C)(=O)=O	[CH2]C(C)S(C)(=O)=O + [CH2]C(F)(F)F	380

substituent	molecule	product	bond dissociation enthalpy (kJ/mol)
aminomethyl	NCN1CCC(CO)CC1=O	NCN1[CH]CC(CO)CC1=O + [H]	379
cyclopropyl	O=C1CC(CO)CCN1C1CC1	O=C1CC(CO)C[CH]N1C1CC1 + [H]	383
hydroxymethyl	O=C1CC(CO)CCN1CO	O=C1CC(CO)C[CH]N1CO + [H]	383
mercapto	O=C1CC(CO)CCN1S	O=C1CC(CO)C[CH]N1S + [H]	386
bromo	O=C1CC(CO)CCN1Br	O=C1CC(CO)C[CH]N1Br + [H]	389
chloro	O=C1CC(CO)CCN1Cl	O=C1CC(CO)C[CH]N1Cl + [H]	391
formyl	O=CN1CCC(CO)CC1=O	O=CN1[CH]CC(CO)CC1=O + [H]	391
ethynyl	C#CN1CCC(CO)CC1=O	C#CN1[CH]CC(CO)CC1=O + [H]	391
carbamoyl	NC(=O)N1CCC(CO)CC1=O	NC(=O)N1[CH]CC(CO)CC1=O + [H]	393
cyano	N#CN1CCC(CO)CC1=O	N#CN1[CH]CC(CO)CC1=O + [H]	395
methylsulfonyl	CS(=O)(=O)N1CCC(CO)CC1=O	CS(=O)(=O)N1[CH]CC(CO)CC1=O + [H]	395
fluoro	O=C1CC(CO)CCN1F	O=C1CC(CO)C[CH]N1F + [H]	396

**Hydration of the carbonyl group with O**

substituent	molecule	product	reaction enthalpy (kJ/mol)
cyanomethyl	CC(=O)NCC(=O)CC#N	CC(=O)NCC(O)(O)CC#N	-47
chloromethyl	CC(=O)NCC(=O)CCl	CC(=O)NCC(O)(O)CCl	-45
aminomethyl	CC(=O)NCC(=O)CN	CC(=O)NCC(O)(O)CN	-42
H	CC(=O)NCC=O	CC(=O)NCC(O)O	-39
hydroxymethyl	CC(=O)NCC(=O)CO	CC(=O)NCC(O)(O)CO	-39
dihydroxyboryl	CC(=O)NCC(=O)B(O)O	CC(=O)NCC(O)(O)B(O)O	-32
methyl	CC(=O)CNC(C)=O	CC(=O)NCC(C)(O)O	-30
ethyl	CCC(=O)CNC(C)=O	CCC(O)(O)CNC(C)=O	-28
4-chlorophenyl	CC(=O)NCC(=O)c1ccc(Cl)cc1	CC(=O)NCC(O)(O)c1ccc(Cl)cc1	-24